# Tautomeric equilibria (calculated, gas phase, 298.15 K, ±0.016 to 0.04 eV)

tautomer A: tautomer B, ΔH (A to B) (eV), ΔG (A to B) (eV)
OC(=NCBr)NCF: O=C(NCF)NCBr, -0.591, -0.600
OC(=NCF)NCBr: O=C(NCF)NCBr, -0.583, -0.586
O=C(O)C=C(O)OP(=O)(O)O: O=C(O)CC(=O)OP(=O)(O)O, -0.395, -0.400
O=C(C=C(O)O)OP(=O)(O)O: O=C(O)CC(=O)OP(=O)(O)O, -0.311, -0.314
N=C(O)C1C=CN=C1Cl: NC(=O)c1cc[nH]c1Cl, -1.268, -1.295
NC(=O)C1C=CN=C1Cl: NC(=O)c1cc[nH]c1Cl, -0.729, -0.730
N=C(O)c1cc[nH]c1Cl: NC(=O)c1cc[nH]c1Cl, -0.502, -0.540
NC(O)=C1C=CN=C1Cl: NC(=O)c1cc[nH]c1Cl, -0.807, -0.820
C=C(O)OC1CCCC(C=O)N1: CC(=O)OC1CCCC(C=O)N1, -1.230, -1.299
CC(=O)OC1CCCC(=CO)N1: CC(=O)OC1CCCC(C=O)N1, -0.258, -0.243
C=C(O)OC1CCCC(=CO)N1: CC(=O)OC1CCCC(C=O)N1, -1.442, -1.445
C#CCCN(C)C(O)=C[N+](=O)[O-]: C#CCCN(C)C(=O)C[N+](=O)[O-], -0.218, -0.252
C#CCCN(C)C(=O)C=[N+]([O-])O: C#CCCN(C)C(=O)C[N+](=O)[O-], -0.457, -0.464
C#CCCN(C)C(O)=C=[N+]([O-])O: C#CCCN(C)C(=O)C[N+](=O)[O-], -2.178, -2.155
CC(C)=C1NC(CC(B(O)O)C2(CN)CN2)=CS1: CC(C)c1nc(CC(B(O)O)C2(CN)CN2)cs1, -1.062, -0.973
C#CCC=COC(=C)O: C#CCC=COC(C)=O, -1.109, -1.132
OC(=NC1CC1)c1cc(S)nnc1CCCc1cccnn1: O=C(NC1CC1)c1cc(S)nnc1CCCc1cccnn1, -0.480, -0.479
OC(=NC1CC1)c1cc(=S)[nH]nc1CCCc1cccnn1: O=C(NC1CC1)c1cc(S)nnc1CCCc1cccnn1, -0.248, -0.307
O=C(NC1CC1)C1=C(CCCc2cccnn2)N=NC(=S)C1: O=C(NC1CC1)c1cc(S)nnc1CCCc1cccnn1, -1.094, -1.092
O=C(NC1CC1)c1cc(=S)[nH]nc1CCCc1cccnn1: O=C(NC1CC1)c1cc(S)nnc1CCCc1cccnn1, 0.431, 0.398
COC(=O)C1C(O)=NC1OC: COC(=O)C1C(=O)NC1OC, -0.705, -0.714
COC(=O)C1=C(O)NC1OC: COC(=O)C1C(=O)NC1OC, -0.965, -0.975
COC(O)=C1C(=O)NC1OC: COC(=O)C1C(=O)NC1OC, -0.874, -0.890
COC(O)=C1C(O)=NC1OC: COC(=O)C1C(=O)NC1OC, -1.773, -1.779
C=C(O)N=C1OC(C)=CC1=C(O)O: CC(=O)Nc1oc(C)cc1C(=O)O, -1.559, -1.617
CC(=O)N=C1OC(C)=CC1C(=O)O: CC(=O)Nc1oc(C)cc1C(=O)O, -0.735, -0.742
C=C(O)N=C1OC(C)=CC1C(=O)O: CC(=O)Nc1oc(C)cc1C(=O)O, -1.435, -1.481
COC(O)=C(C)C=[N+]([O-])O: COC(=O)C(C)C[N+](=O)[O-], -1.103, -1.119
COC(=O)C(C)C=[N+]([O-])O: COC(=O)C(C)C[N+](=O)[O-], -0.548, -0.553
COC(O)=C(C)C[N+](=O)[O-]: COC(=O)C(C)C[N+](=O)[O-], -0.964, -0.981
C=CCN=CC=[N+]([O-])O: C=CCN=CC[N+](=O)[O-], -0.153, -0.213
C=CCNC=C[N+](=O)[O-]: C=CCN=CC[N+](=O)[O-], 0.273, 0.229
C=CCNC=C=[N+]([O-])O: C=CCN=CC[N+](=O)[O-], -1.654, -1.629